A distorted molecule: calculated positions (nm) and forces (kJ/mol/nm, ±9); atoms in the order of the SMILES, hydrogens last

**O=C(F)CCC(=O)[C@H]1CO1**

Energy above the relaxed shape: 126.4 kJ/mol

atom x y z Fx Fy Fz
O1 -0.0674 -0.1836 -0.1118 -545 1688 -3050
C2 -0.0694 -0.2202 -0.0027 1874 261 3475
F3 -0.0676 -0.3481 0.0222 -431 -1959 568
C4 -0.0474 -0.1426 0.1296 -4496 1181 -2808
C5 -0.0365 0.0036 0.0970 -925 1671 597
C6 0.0915 0.0385 0.0349 2777 -2051 -1875
O7 0.1940 -0.0343 0.0425 -2342 1938 147
C8 0.0924 0.1552 -0.0618 7752 -322 3484
C9 0.0088 0.1776 -0.1679 -2759 -2113 -4170
O10 -0.0033 0.2482 -0.0530 -2722 2831 1945
H11 0.0311 -0.1771 0.1803 3005 -1500 1691
H12 -0.1395 -0.1607 0.1865 288 12 126
H13 -0.1158 0.0430 0.0269 521 -604 898
H14 -0.0405 0.0705 0.1878 -278 -710 -608
H15 0.2020 0.2031 -0.0627 -2142 -1224 -184
H16 0.0357 0.2294 -0.2573 465 329 -272
H17 -0.0644 0.0970 -0.1858 -41 573 39